Conformers, computed (gas phase, atoms numbered as in the SMILES, hydrogens last, ±0.004 eV)

**C=C[C@H](OC(=O)CN(C)C)[N+](=O)[O-]**

| conformer | shape | energy above the lowest (eV) |
| --- | --- | --- |
| 1 | C1-C2-C3-O4 -135°; C2-C3-O4-C5 172°; C3-O4-C5-O6 -5°; O4-C5-C7-N8 -180°; C5-C7-N8-C9 65° | 0.000 |
| 2 | C1-C2-C3-O4 -2°; C2-C3-O4-C5 168°; C3-O4-C5-O6 -1°; O4-C5-C7-N8 -26°; C5-C7-N8-C9 -70° | 0.001 |
| 3 | C1-C2-C3-O4 -2°; C2-C3-O4-C5 169°; C3-O4-C5-O6 -4°; O4-C5-C7-N8 -178°; C5-C7-N8-C9 -166° | 0.009 |
| 4 | C1-C2-C3-O4 -135°; C2-C3-O4-C5 172°; C3-O4-C5-O6 -4°; O4-C5-C7-N8 -180°; C5-C7-N8-C9 71° | 0.021 |
| 5 | C1-C2-C3-O4 -2°; C2-C3-O4-C5 167°; C3-O4-C5-O6 0°; O4-C5-C7-N8 -126°; C5-C7-N8-C9 59° | 0.028 |

**C=C[C@H](OC(=O)CN(C)C)c1ccc(C#N)cc1**

| conformer | shape | energy above the lowest (eV) |
| --- | --- | --- |
| 1 | C1-C2-C3-O4 0°; C2-C3-O4-C5 155°; C3-O4-C5-O6 0°; O4-C5-C7-N8 38°; C5-C7-N8-C9 -172° | 0.000 |
| 2 | C1-C2-C3-O4 -1°; C2-C3-O4-C5 153°; C3-O4-C5-O6 -3°; O4-C5-C7-N8 175°; C5-C7-N8-C9 -71° | 0.003 |
| 3 | C1-C2-C3-O4 -123°; C2-C3-O4-C5 158°; C3-O4-C5-O6 -2°; O4-C5-C7-N8 -109°; C5-C7-N8-C9 -69° | 0.015 |
| 4 | C1-C2-C3-O4 -123°; C2-C3-O4-C5 161°; C3-O4-C5-O6 -3°; O4-C5-C7-N8 175°; C5-C7-N8-C9 -166° | 0.019 |
| 5 | C1-C2-C3-O4 -116°; C2-C3-O4-C5 85°; C3-O4-C5-O6 3°; O4-C5-C7-N8 -178°; C5-C7-N8-C9 -71° | 0.029 |

**C=C[C@H](OC(=O)CN(C)C)c1ccncc1**

| conformer | shape | energy above the lowest (eV) |
| --- | --- | --- |
| 1 | C1-C2-C3-O4 -124°; C2-C3-O4-C5 161°; C3-O4-C5-O6 -7°; O4-C5-C7-N8 -79°; C5-C7-N8-C9 -71° | 0.000 |
| 2 | C1-C2-C3-O4 -122°; C2-C3-O4-C5 161°; C3-O4-C5-O6 -2°; O4-C5-C7-N8 179°; C5-C7-N8-C9 65° | 0.006 |
| 3 | C1-C2-C3-O4 1°; C2-C3-O4-C5 157°; C3-O4-C5-O6 -5°; O4-C5-C7-N8 -76°; C5-C7-N8-C9 74° | 0.012 |
| 4 | C1-C2-C3-O4 1°; C2-C3-O4-C5 163°; C3-O4-C5-O6 -7°; O4-C5-C7-N8 -64°; C5-C7-N8-C9 174° | 0.018 |
| 5 | C1-C2-C3-O4 -1°; C2-C3-O4-C5 155°; C3-O4-C5-O6 -3°; O4-C5-C7-N8 174°; C5-C7-N8-C9 -70° | 0.024 |

**C=C[C@H](OC(=O)CN)[C@H]1CO1**

| conformer | shape | energy above the lowest (eV) |
| --- | --- | --- |
| 1 | C1-C2-C3-O4 -128°; C2-C3-O4-C5 151°; C3-O4-C5-O6 0°; O4-C5-C7-N8 -179°; C5-C7-N8-H18 60° | 0.000 |
| 2 | C1-C2-C3-O4 128°; C2-C3-O4-C5 81°; C3-O4-C5-O6 -1°; O4-C5-C7-N8 177°; C5-C7-N8-H18 54° | 0.027 |
| 3 | C1-C2-C3-O4 -3°; C2-C3-O4-C5 151°; C3-O4-C5-O6 -2°; O4-C5-C7-N8 160°; C5-C7-N8-H18 38° | 0.032 |
| 4 | C1-C2-C3-O4 121°; C2-C3-O4-C5 146°; C3-O4-C5-O6 -10°; O4-C5-C7-N8 179°; C5-C7-N8-H18 59° | 0.035 |
| 5 | C1-C2-C3-O4 -2°; C2-C3-O4-C5 152°; C3-O4-C5-O6 0°; O4-C5-C7-N8 -25°; C5-C7-N8-H18 55° | 0.052 |